# Bonds broken and formed, calculated (isolated molecules, 298.15 K, bond dissociation enthalpies in kJ/mol, ±3 kJ/mol)

CC(=O)c1cccc(Cl)c1C(C)C + hydrogen peroxide (OO) -> methanol (CO) + CC(=O)c1cccc(Cl)c1C(C)O: ΔH -214.1 kJ/mol
  broken: C-C in CC(=O)c1cccc(Cl)c1C(C)C 319.8, O-O in hydrogen peroxide (OO) 209.5
  formed: C-O in methanol (CO) 384.1, C-O in CC(=O)c1cccc(Cl)c1C(C)O 359.3